Isomers, computed (isolated molecules, 298.15 K)

**C9H14S (±0.8 kJ/mol)**

isomer	relative enthalpy (kJ/mol)
CS/C=C\C=C\C1CCC1	0
CS/C=C/C=C/C1CCC1	0
CS/C=C/C=C\C1CCC1	5
CS/C=C\C=C/C1CCC1	5

**C9H12O3S (±2 kJ/mol)**

isomer	relative enthalpy (kJ/mol)
CC(=O)CCC(O)(O)c1cccs1	0
CS(=O)(=O)C[C@H](O)c1ccccc1	37
C[S@](=O)CC(O)(O)c1ccccc1	50
CSC[C@H](OC(C)=O)c1ccco1	52
COC[C@H](OC(C)=O)c1cccs1	58
C[S@](=O)C[C@@H](O)Oc1ccccc1	97

**C9H16BNO5 (±1.1 kJ/mol)**

isomer	relative enthalpy (kJ/mol)
COC(=O)[C@]1(B(O)O)CNCC[C@H]1C(C)=O	0
COC(=O)[C@]1(B(O)O)CNCC[C@@H]1C(C)=O	0

**C6H13NO (±1.5 kJ/mol)**

isomer	relative enthalpy (kJ/mol)
C[C@H](C=O)CCCN	0
CO[C@H]1CCN(C)C1	61
CO/C=C/CN(C)C	120

**C7H9ClS2 (±1.9 kJ/mol)**

isomer	relative enthalpy (kJ/mol)
SCC[C@H](Cl)c1cccs1	0
ClCCSCc1cccs1	9
CS[C@H](Cl)Cc1cccs1	10

**C11H5ClF3N5S (±1.3 kJ/mol)**

isomer	relative enthalpy (kJ/mol)
FC(F)(F)c1n[nH]c(Cl)c1/N=C/c1cccc2nsnc12	0
FC(F)(F)c1n[nH]c(Cl)c1/N=C\c1cccc2nsnc12	17

**C8H16N2O2 (±0.9 kJ/mol)**

isomer	relative enthalpy (kJ/mol)
NC[C@H]1[C@H](C/C=N/O)[C@H]1CCO	0
NC[C@H]1[C@H](C/C=N\O)[C@H]1CCO	5
NC[C@H]1[C@H](C/C=N/O)[C@@H]1CCO	6
NC[C@H]1[C@@H](C/C=N/O)[C@@H]1CCO	6

**C11H18O (±2 kJ/mol)**

isomer	relative enthalpy (kJ/mol)
C=C(C)[C@@H]1CC[C@@H](C(C)=O)CC1	0
C=C[C@H]1CC[C@H](C(C)(C)C)C1=O	15
CC(=O)[C@@H]1CC[C@@H](C2CC2)CC1	34
C1CC1[C@@H]1CC[C@@H]([C@H]2CO2)CC1	152
COC/C(=C/C1CCC1)C1CC1	254